Distorted molecules, calculated positions (Å) and forces (meV/Å, ±9). Atoms in the order of the SMILES, hydrogens last

C=C/C(O)=C/C(=O)CCC:

Energy above the relaxed shape: 1773 meV

atom x y z Fx Fy Fz
C1 2.992 2.977 -1.237 1988 705 -631
C2 1.800 2.454 -1.229 -1930 6824 -2117
C3 1.418 1.294 -0.705 363 -6420 1841
O4 2.499 0.513 -0.354 -1956 -2211 981
C5 0.156 0.812 -0.623 -806 -526 -695
C6 -0.209 -0.591 -0.258 -3556 5812 -709
O7 0.628 -1.257 0.183 4666 -4802 2087
C8 -1.678 -0.986 -0.221 837 2952 -874
C9 -1.887 -2.200 0.541 -4126 1193 3234
C10 -1.833 -1.925 2.065 1318 716 929
H11 3.248 3.950 -1.591 -545 619 -294
H12 3.853 2.437 -1.028 1263 -1200 825
H13 1.042 3.221 -1.566 266 -1409 452
H14 2.070 -0.409 -0.022 1017 2531 -895
H15 -0.591 1.458 -1.009 -725 439 -166
H16 -2.282 -0.056 0.147 967 -1779 -656
H17 -1.881 -1.136 -1.267 -672 35 -648
H18 -1.276 -2.979 0.327 1854 -2229 -1007
H19 -2.953 -2.464 0.378 621 -455 -203
H20 -0.797 -1.544 2.364 -1242 -748 -338
H21 -2.509 -1.116 2.399 77 -333 -535
H22 -2.091 -2.794 2.703 322 290 -577

N#Cc1ccc(C(=N)CCl)cc1:

Energy above the relaxed shape: 691 meV

atom x y z Fx Fy Fz
N1 4.618 -0.118 -1.957 96 7 -12
C2 3.570 -0.076 -1.465 -66 -79 -246
C3 2.274 -0.024 -0.853 1117 691 1994
C4 2.255 0.385 0.555 -9410 -2614 -5852
C5 0.898 0.403 1.073 2552 303 199
C6 -0.247 0.078 0.337 421 10 -95
C7 -1.575 0.143 1.009 40 38 82
N8 -1.633 0.503 2.226 -25 -10 -4
C9 -2.765 -0.238 0.151 5 -17 -36
Cl10 -4.306 -0.145 1.018 8 3 -1
C11 -0.110 -0.298 -0.999 -35 -12 -49
C12 1.143 -0.350 -1.597 31 134 460
H13 3.033 0.605 1.055 5409 1532 3470
H14 0.779 0.692 2.106 -221 -3 58
H15 -2.599 0.500 2.551 5 2 -3
H16 -2.661 -1.260 -0.207 -1 16 3
H17 -2.840 0.427 -0.707 1 -11 13
H18 -0.974 -0.555 -1.595 9 0 5
H19 1.246 -0.641 -2.631 64 12 15